Computed bond lengths and angles (isolated molecules, atoms numbered as in the SMILES, hydrogens last):

CCCCS(C)(=O)=O

bond,length (Å)
C1-C2,1.521
C2-C3,1.523
C3-C4,1.522
C4-S5,1.776
S5-C6,1.767
S5=O7,1.435
S5=O8,1.435

angle,value (degrees)
C1-C2-C3,112.1
C2-C3-C4,111.4
C3-C4-S5,110.2
C4-S5-C6,103.6
C4-S5-O7,108.2
C4-S5-O8,108.2
C6-S5-O7,107.9
C6-S5-O8,107.9
O7-S5-O8,119.9

COc1ccc([C@H](N[C@@H]2CO2)C(=O)O)cc1

bond,length (Å)
C1-O2,1.414
O2-C3,1.359
C3:C4,1.395
C4:C5,1.384
C5:C6,1.394
C6-C7,1.513
C7-N8,1.453
N8-C9,1.407
C9-C10,1.452
C10-O11,1.436
C7-C12,1.517
C12=O13,1.203
C12-O14,1.342
C6:C15,1.388
C15:C16,1.393
C16:C3,1.393
O11-C9,1.446

angle,value (degrees)
C1-O2-C3,116.9
O2-C3-C4,115.8
O2-C3-C16,124.4
C4-C3-C16,119.8
C3-C4-C5,119.9
C4-C5-C6,120.8
C5-C6-C7,120.9
C5-C6-C15,118.8
C7-C6-C15,120.3
C6-C7-N8,111.8
C6-C7-C12,111.7
N8-C7-C12,107.9
C7-N8-C9,113.2
N8-C9-C10,121.3